# Electron affinities of radicals, computed (gas phase, 298.15 K, ±0.5 kcal/mol)

| radical | anion | electron affinity (kcal/mol) |
| --- | --- | --- |
| [NH]CCC(N)CC=O | [NH-]CCC(N)CC=O | 30.9 |
| [NH]C(CC=O)CCN | [NH-]C(CC=O)CCN | 31.2 |
| NCCC(N)[CH]C=O | NCCC(N)[CH-]C=O | 47.8 |
| [NH]c1ccc(CC(CC=O)C2CCC2)cc1 | [NH-]c1ccc(CC(CC=O)C2CCC2)cc1 | 41.2 |
| Nc1ccc(CC([CH]C=O)C2CCC2)cc1 | Nc1ccc(CC([CH-]C=O)C2CCC2)cc1 | 45.5 |
| [NH]c1ccc(CC(Cl)CC=O)cc1 | [NH-]c1ccc(CC(Cl)CC=O)cc1 | 46.5 |